Electron affinities of radicals (computed, isolated molecules, 298.15 K, ±3 kJ/mol)

radical: anion | electron affinity (kJ/mol)
CC1NC(C=Cn2ncnn2)([N]S(=O)(=O)c2ncncc2F)CO1: CC1NC(C=Cn2ncnn2)([N-]S(=O)(=O)c2ncncc2F)CO1 | 399
CC1[N]C(CCCc2nc(B(O)O)ns2)CCC1O: CC1[N-]C(CCCc2nc(B(O)O)ns2)CCC1O | 217
CC1NC(CCCc2nc(B([O])O)ns2)CCC1O: CC1NC(CCCc2nc(B([O-])O)ns2)CCC1O | 334
CC1NC(CCCc2nc(B(O)O)ns2)CCC1[O]: CC1NC(CCCc2nc(B(O)O)ns2)CCC1[O-] | 244